# Bond dissociation enthalpies of C#CC(C)CCC=C, calculated (isolated molecules, 298.15 K, ±1.9 kJ/mol)

bond	radicals formed	bond dissociation enthalpy (kJ/mol)
C-C	[C]#C + C=CCC[CH]C	519
C-C	C#C[CH]CCC=C + [CH3]	331
C-C	C#C[CH]C + [CH2]CC=C	328
C-C	C#CC([CH2])C + [CH2]C=C	320
C-C	C#CC(C)C[CH2] + [CH]=C	421
C-H	[C]#CC(C)CCC=C + [H]	556
C-H	C#C[C](C)CCC=C + [H]	365
C-H	C#CC([CH2])CCC=C + [H]	429
C-H	C#CC(C)[CH]CC=C + [H]	421
C-H	C#CC(C)C[CH]C=C + [H]	360
C-H	C#CC(C)CC[C]=C + [H]	450
C-H	[CH]=CCCC(C)C#C + [H]	466